Enthalpies of homolysis of CN(C)c1nc(C2CC2)cs1 (calculated, gas phase, 298.15 K, ±2 kJ/mol):

bond  radicals formed                               enthalpy of homolysis (kJ/mol)
C-N   methyl radical, [CH3] + C[N]c1nc(C2CC2)cs1    286.5
C-N   C[N]C + [c]1nc(C2CC2)cs1                      415.5
C-C   CN(C)c1n[c]cs1 + [CH]1CC1                     486.9
C-H   [CH2]N(C)c1nc(C2CC2)cs1 + hydrogen atom, [H]  384.6
C-H   CN(C)c1nc([C]2CC2)cs1 + hydrogen atom, [H]    416.4
C-H   CN(C)c1nc(C2[CH]C2)cs1 + hydrogen atom, [H]   461.4
C-H   CN(C)c1nc(C2CC2)[c]s1 + hydrogen atom, [H]    492.7